Heats of reaction (computed, isolated molecules, 298.15 K, from a machine-learned potential, ±0.02 eV):

reaction                                                     heat of reaction (eV)
NCNCN + 2 O ⇌ NCNC[N+](=O)[O-] + 3 [H][H]                    4.390
NCNC(Cl)[N+](=O)[O-] + Cl ⇌ NCNC[N+](=O)[O-] + ClCl          1.100
NC(Cl)NC[N+](=O)[O-] + Cl ⇌ NCNC[N+](=O)[O-] + ClCl          1.500
CC(C)(C)C(Cl)C(=N)O + Cl ⇌ CC(C)(C)CC(=N)O + ClCl            1.204
CC(C)(C)CC(N)O ⇌ CC(C)(C)CC(=N)O + [H][H]                    0.462
CC(=N)O + CC(C)(C)C ⇌ CC(C)(C)CC(=N)O + C                    -0.048
CC + CC(C)CC(=N)O ⇌ CC(C)(C)CC(=N)O + C                      -0.223
C#CC1C(=O)OC(S)C1Cl + Cl ⇌ C#CC1CC(S)OC1=O + ClCl            1.151
C#C + CC1CC(S)OC1=O ⇌ C#CC1CC(S)OC1=O + C                    -0.118
C=CC1CC(S)OC1=O ⇌ C#CC1CC(S)OC1=O + [H][H]                   1.869
C#CC1CC(S)(Cl)OC1=O + Cl ⇌ C#CC1CC(S)OC1=O + ClCl            1.217
C#Cc1c(S)csc1Cl + Cl ⇌ C#Cc1cscc1S + ClCl                    1.078
C=Cc1cscc1S ⇌ C#Cc1cscc1S + [H][H]                           1.749
C#Cc1c(S)csc1[N+](=O)[O-] + O ⇌ C#Cc1cscc1S + O[N+](=O)[O-]  1.002
C#Cc1csc(Cl)c1S + Cl ⇌ C#Cc1cscc1S + ClCl                    1.101
CCOC(Cl)NC(C)=O + Cl ⇌ CCOCNC(C)=O + ClCl                    1.388
CC + CCOCNC=O ⇌ CCOCNC(C)=O + C                              -0.452
CC + COCNC(C)=O ⇌ CCOCNC(C)=O + C                            -0.252
CC(=O)O + CCOCN ⇌ CCOCNC(C)=O + O                            -0.167
CN=C(CBr)C(=O)O + O ⇌ O=C(O)C(=O)CBr + CN                    0.346
CC(=O)CBr + O=CO ⇌ O=C(O)C(=O)CBr + C                        -0.033
COC(=O)C(=O)CBr + O ⇌ O=C(O)C(=O)CBr + CO                    0.187
O=C(O)C(=O)C(Cl)Br + Cl ⇌ O=C(O)C(=O)CBr + ClCl              0.992
COC1CCC(Cl)CNC1 + Cl ⇌ COC1CCCCNC1 + ClCl                    1.384
COC1CCCC(Cl)NC1 + Cl ⇌ COC1CCCCNC1 + ClCl                    1.597
COC(C)N=O + CS ⇌ COC(CS)N=O + C                              -0.114
COC(N=O)C(S)Cl + Cl ⇌ COC(CS)N=O + ClCl                      1.127
O=NC(CS)OCCl + Cl ⇌ COC(CS)N=O + ClCl                        1.340
CCS + COCN=O ⇌ COC(CS)N=O + C                                -0.291
C=CC1CC1(Cl)CC#N + Cl ⇌ C=CC1CC1CC#N + ClCl                  1.229
N#CCC1CC1C1CC=CCC1 ⇌ C=CC1CC1CC#N + C=CC=C                   1.754
N#CCC1CC1CCO ⇌ C=CC1CC1CC#N + O                              0.447
C=C + CC1CC1CC#N ⇌ C=CC1CC1CC#N + C                          -0.218
CC(C)(C)C1(Cl)C=N1 + Cl ⇌ CC(C)(C)C1C=N1 + ClCl              1.383
CC(C)(C)C1CN1 ⇌ CC(C)(C)C1C=N1 + [H][H]                      1.509
CC(C)C + CC1C=N1 ⇌ CC(C)(C)C1C=N1 + C                        -0.234
CC(C)(CCl)C1C=N1 + Cl ⇌ CC(C)(C)C1C=N1 + ClCl                1.273
O=CC(S)CCC(F)F ⇌ O=CC(S)C=CC(F)F + [H][H]                    1.409
OCC(S)C=CC(F)F ⇌ O=CC(S)C=CC(F)F + [H][H]                    0.808
O=CC(S)C(Br)CC(F)F ⇌ O=CC(S)C=CC(F)F + Br                    0.752
O=CC(S)(Cl)C=CC(F)F + Cl ⇌ O=CC(S)C=CC(F)F + ClCl            1.112